Conformers (calculated, isolated molecules, atoms numbered as in the SMILES, hydrogens last, ±0.1 kcal/mol)

CCO[C@@H]1C[C@](C#Cc2cnc[nH]2)(/C=N/c2ccsc2)CC[C@@H]1F

conformer: shape, energy above the lowest (kcal/mol)
1: C1-C2-O3-C4 168°; C2-O3-C4-C5 -175°; C5-C6-C14-N15 -118°; C14-N15-C16-C17 -16°; O3 on C4 equatorial; C7 on C6 axial; C14 on C6 equatorial; F24 on C23 axial, 0.00
2: C1-C2-O3-C4 -174°; C2-O3-C4-C5 -73°; C5-C6-C14-N15 1°; C14-N15-C16-C17 142°; O3 on C4 equatorial; C7 on C6 axial; C14 on C6 equatorial; F24 on C23 axial, 0.14
3: C1-C2-O3-C4 -174°; C2-O3-C4-C5 -75°; C5-C6-C14-N15 -116°; C14-N15-C16-C17 25°; O3 on C4 equatorial; C7 on C6 axial; C14 on C6 equatorial; F24 on C23 axial, 0.37
4: C1-C2-O3-C4 60°; C2-O3-C4-C5 177°; C5-C6-C14-N15 -116°; C14-N15-C16-C17 -11°; O3 on C4 equatorial; C7 on C6 axial; C14 on C6 equatorial; F24 on C23 axial, 1.10
5: C1-C2-O3-C4 110°; C2-O3-C4-C5 -66°; C5-C6-C14-N15 -1°; C14-N15-C16-C17 140°; O3 on C4 equatorial; C7 on C6 axial; C14 on C6 equatorial; F24 on C23 axial, 1.53

CCO[C@@H]1C[C@@H](C#N)[C@@H](C(=O)c2ccccc2)C1

1: C1-C2-O3-C4 179°; C2-O3-C4-C5 -167°; C6-C9-C10-O11 84°; C9-C10-C12-C13 4°, 0.00
2: C1-C2-O3-C4 177°; C2-O3-C4-C5 -171°; C6-C9-C10-O11 107°; C9-C10-C12-C13 174°, 0.17
3: C1-C2-O3-C4 -179°; C2-O3-C4-C5 -80°; C6-C9-C10-O11 103°; C9-C10-C12-C13 174°, 0.20
4: C1-C2-O3-C4 177°; C2-O3-C4-C5 -170°; C6-C9-C10-O11 111°; C9-C10-C12-C13 -10°, 0.23
5: C1-C2-O3-C4 84°; C2-O3-C4-C5 -166°; C6-C9-C10-O11 109°; C9-C10-C12-C13 170°, 1.40

CCO[C@H]1C[C@@H](C#N)[C@H](C(=O)c2ccccc2)C1

1: C1-C2-O3-C4 179°; C2-O3-C4-C5 71°; C6-C9-C10-O11 -17°; C9-C10-C12-C13 175°, 0.00
2: C1-C2-O3-C4 -179°; C2-O3-C4-C5 170°; C6-C9-C10-O11 -18°; C9-C10-C12-C13 -6°, 1.25
3: C1-C2-O3-C4 177°; C2-O3-C4-C5 74°; C6-C9-C10-O11 -16°; C9-C10-C12-C13 -180°, 1.55

CCO[C@@H]1C[C@@H](C#N)CC[C@H](C(F)F)[C@H]1CCO

1: C1-C2-O3-C4 177°; C2-O3-C4-C5 -81°; C10-C11-C12-F13 -65°; C11-C15-C16-C17 65°; C15-C16-C17-O18 -72°, 0.00
2: C1-C2-O3-C4 177°; C2-O3-C4-C5 -83°; C10-C11-C12-F13 174°; C11-C15-C16-C17 -76°; C15-C16-C17-O18 -47°, 2.59
3: C1-C2-O3-C4 -77°; C2-O3-C4-C5 -77°; C10-C11-C12-F13 -70°; C11-C15-C16-C17 79°; C15-C16-C17-O18 -38°, 3.45
4: C1-C2-O3-C4 175°; C2-O3-C4-C5 -84°; C10-C11-C12-F13 -59°; C11-C15-C16-C17 -62°; C15-C16-C17-O18 -177°, 3.51
5: C1-C2-O3-C4 -54°; C2-O3-C4-C5 -60°; C10-C11-C12-F13 51°; C11-C15-C16-C17 75°; C15-C16-C17-O18 -57°, 3.58